Calculated reaction enthalpies from bond strengths (gas phase, 298.15 K, bond dissociation enthalpies in kJ/mol, from a machine-learned potential, ±1.8 kJ/mol)

NCSCC=O + O → NCSCC(=O)O + [H][H]: ΔH -15.7 kJ/mol
  broken: C-H in NCSCC=O 380.0, O-H in O 496.4
  formed: C-O in NCSCC(=O)O 456.7, H-H in [H][H] 435.4

NCSCS + [H][H] → S + CSCN: ΔH -60.1 kJ/mol
  broken: S-C in NCSCS 275.6, H-H in [H][H] 435.4
  formed: S-H in S 380.5, C-H in CSCN 390.6